A relaxed molecule: calculated positions (Å); atoms in the order of the SMILES, hydrogens last

O=N[C@@H](Br)CC(F)(F)F:

Positions:
O1 2.421 0.768 -0.898
N2 1.762 -0.218 -0.708
C3 0.307 -0.002 -1.027
Br4 0.046 -1.018 -2.648
C5 -0.554 -0.566 0.080
C6 -0.579 0.334 1.292
F7 -1.092 1.535 0.998
F8 0.646 0.539 1.788
F9 -1.325 -0.196 2.261
H10 0.126 1.044 -1.255
H11 -0.175 -1.541 0.383
H12 -1.580 -0.678 -0.262

Double bond: O1=N2